Geometry (calculated, gas phase, Å, at the energy minimum)

C/N=C(\C[C@H]1CO1)OC(C)=O, C7H11NO3:

Rotational constants (GHz): 1.277, 1.020, 0.657

22
C/N=C(\C[C@H]1CO1)OC(C)=O C7H11NO3
N -0.2029 -1.5393 1.7439
H -1.7426 1.4866 0.1844
H 1.2591 0.8272 0.3835
H -0.0856 -1.8678 3.7878
C -0.1091 -0.7384 0.7822
C 0.5393 -1.2831 -1.3971
C -0.2207 2.7151 -0.8015
C -0.0101 -1.6141 -2.7460
H -0.7146 -2.4385 -2.6750
O 1.6899 -1.0760 -1.1250
H -0.5973 -0.2346 3.3672
H -0.5441 -0.7387 -3.1125
H 1.0997 -0.7090 3.1868
O -0.4669 1.4877 -1.4937
H -0.9122 3.5141 -1.0331
O -0.4593 -1.2371 -0.4723
H 0.2281 1.1093 1.7898
C 0.0693 -1.0528 3.0882
C -0.6927 1.5329 -0.0840
H 0.8041 -1.8582 -3.4186
H 0.8237 2.9906 -0.7263
C 0.2450 0.7240 0.7711

C/N=C(/C[C@H]1CO1)c1ccncc1, C10H12N2O:

Rotational constants (GHz): 1.213, 0.577, 0.430

25
C/N=C(/C[C@H]1CO1)c1ccncc1 C10H12N2O
H -0.4737 -1.7304 1.9754
H 0.1130 -3.9731 -0.2756
C -1.9256 2.4183 -1.2769
H 0.3796 -0.5560 -1.7672
C -0.5382 0.7267 -0.2960
C 0.0334 0.0165 0.8855
H 0.8997 2.4466 0.8525
C -1.3957 1.8139 -0.1437
N 0.7002 0.5450 1.8332
H 1.9392 -1.9690 1.2568
H -2.6009 3.2588 -1.1794
H 2.0866 2.0475 2.1112
C 1.0674 -3.5357 -0.0098
H 1.8830 -4.2287 0.1483
H 0.4498 2.4731 2.5693
H -1.6566 2.1797 0.8394
C -0.8300 0.9837 -2.6588
N -1.6525 2.0274 -2.5238
H -0.9666 -1.8006 0.2735
C -0.2634 0.2959 -1.5924
C -0.1782 -1.4836 0.9554
H -0.6162 0.6772 -3.6746
C 1.0892 -2.2269 0.6360
C 1.0435 1.9551 1.8157
O 1.4133 -2.3615 -0.7540

C/N=C(\C[C@H]1CO1)c1ccncc1, C10H12N2O:

Rotational constants (GHz): 1.358, 0.585, 0.453

25
C/N=C(\C[C@H]1CO1)c1ccncc1 C10H12N2O
C 1.0298 2.3225 1.3769
C -2.1707 -2.3704 -0.8276
H 2.4743 0.7460 -2.1580
H 3.7393 -0.3840 -0.3398
N 0.0792 1.2256 1.3058
C -2.9685 -1.6159 1.1610
H -2.0128 0.1028 2.0354
O 1.9361 -1.0694 -1.2348
H -2.2371 -3.0996 -1.6247
H 0.7387 2.1066 -1.1088
C -0.1237 0.6475 0.1848
H 0.6069 3.2192 0.9178
H 1.9777 2.1038 0.8816
H -0.5117 -1.3465 -1.7080
C 0.5734 1.0284 -1.1025
N -3.0498 -2.5063 0.1649
C 1.9088 0.3550 -1.3182
C 2.6625 -0.3139 -0.2588
H 2.2496 -0.3577 0.7410
H -3.6861 -1.7360 1.9621
C -1.1294 -0.4489 0.1591
H 1.2271 2.5445 2.4215
C -1.2051 -1.3699 -0.8819
H -0.0674 0.8044 -1.9553
C -2.0413 -0.5874 1.2064

C/N=C(/CC=O)C(=O)OC, C6H9NO3:

Rotational constants (GHz): 1.490, 1.314, 0.847

19
C/N=C(/CC=O)C(=O)OC C6H9NO3
H 0.2839 2.0537 2.4409
C 1.2434 0.4895 -2.1002
O -0.9468 -1.0692 -0.5984
C 1.6474 -0.2175 -0.8351
H -0.2343 0.4033 2.7582
H 2.6891 0.0184 -0.6147
H -2.3979 -2.1525 -1.4853
H -2.7742 -0.4137 -1.3180
C -0.6833 -0.0382 0.2185
H 1.5883 -1.2918 -1.0290
N 1.3814 0.6468 1.3741
C 0.6340 1.0295 2.5616
O -1.5268 0.6182 0.7691
H -2.8601 -1.4730 0.1015
C 0.8067 0.1665 0.3494
H 1.3156 0.9964 3.4068
H 1.8575 0.2580 -2.9874
C -2.3436 -1.2871 -0.8358
O 0.3199 1.2625 -2.1762